## Reaction enthalpies from bond strengths, calculated (gas phase, 298.15 K, bond dissociation enthalpies in kcal/mol, ±0.5 kcal/mol)

O=C(O)CC(=O)OCCl + C (methane) -> COCCl + O=CCC(=O)O; broken O-C in O=C(O)CC(=O)OCCl 96.6, C-H in C (methane) 104.7; formed O-C in COCCl 84.1, C-H in O=CCC(=O)O 90.2; ΔH 201.3 - 174.3 = 27.0 kcal/mol